**Geometry and vibrations (computed, isolated molecules, Å, at the energy minimum)**

C#CCC/C(CN)=N/C, C7H12N2

Harmonic vibrations (cm^-1): 44, 65, 99, 106, 143, 212, 226, 250, 272, 339, 373, 389, 492, 554, 641, 646, 650, 771, 802, 878, 906, 960, 1021, 1058, 1068, 1097, 1123, 1136, 1151, 1191, 1244, 1305, 1316, 1364, 1394, 1412, 1439, 1469, 1481, 1489, 1507, 1524, 1666, 1723, 2174, 3019, 3022, 3056, 3065, 3071, 3090, 3109, 3112, 3114, 3465, 3500, 3584
Zero-point energy: 4.921 eV
Entropy at 298.15 K (vibrations below 60 cm^-1 counted as 60): 430.6 J/(mol K)
Rotational constants (GHz): 3.118, 0.756, 0.643

21
C#CCC/C(CN)=N/C
H 2.840 -0.645 1.405
C -0.179 -0.147 -2.040
H -1.803 -0.324 -0.628
H 2.258 -2.289 1.257
C -0.566 0.132 1.846
H -0.010 -1.219 -2.131
C 0.001 -0.265 0.493
N 1.106 -0.864 0.292
C -0.823 0.158 -0.693
N 0.086 1.293 2.454
H 1.083 1.137 2.519
C -1.704 0.737 -4.041
H -1.023 1.231 -0.612
H -2.310 1.092 -4.837
C -1.007 0.327 -3.147
C 1.940 -1.260 1.411
H -0.037 2.107 1.865
H 1.474 -1.184 2.396
H -1.624 0.366 1.734
H 0.805 0.318 -2.087
H -0.506 -0.702 2.544

C=C(C)/C(C)=N\C, C6H11N

Harmonic vibrations (cm^-1): 29, 139, 148, 187, 223, 251, 271, 312, 400, 485, 595, 616, 697, 744, 930, 937, 965, 1012, 1055, 1072, 1093, 1128, 1147, 1214, 1322, 1400, 1413, 1439, 1449, 1481, 1486, 1493, 1499, 1504, 1506, 1690, 1705, 3026, 3034, 3038, 3098, 3098, 3103, 3111, 3128, 3141, 3155, 3233
Zero-point energy: 4.290 eV
Entropy at 298.15 K (vibrations below 60 cm^-1 counted as 60): 377.5 J/(mol K)
Rotational constants (GHz): 3.122, 2.341, 1.672

18
C=C(C)/C(C)=N\C
H -1.739 -2.137 -0.825
C 1.313 0.587 -1.370
N -1.604 -0.125 0.590
C 1.494 0.140 1.069
H -1.590 0.715 2.489
C -0.588 -0.517 -0.073
C -1.535 1.042 1.450
H 1.419 -0.231 -2.083
H -0.667 -1.400 -2.028
H -2.418 1.650 1.260
H 2.286 1.054 -1.237
H 2.496 0.547 1.075
C 0.778 0.093 -0.056
H 1.099 -0.235 2.003
H 0.634 1.315 -1.814
H -0.639 1.651 1.325
C -0.757 -1.702 -0.983
H 0.016 -2.447 -0.793

C=C(C)/C(CC(F)F)=N\C, C7H11F2N

Harmonic vibrations (cm^-1): 36, 57, 72, 118, 141, 177, 209, 234, 263, 304, 360, 404, 467, 496, 559, 618, 658, 749, 782, 888, 931, 947, 1000, 1027, 1070, 1098, 1100, 1124, 1138, 1151, 1197, 1244, 1306, 1343, 1405, 1418, 1427, 1440, 1449, 1474, 1489, 1496, 1499, 1506, 1690, 1704, 3029, 3039, 3076, 3104, 3104, 3118, 3125, 3133, 3140, 3143, 3234
Zero-point energy: 4.681 eV
Entropy at 298.15 K (vibrations below 60 cm^-1 counted as 60): 441.9 J/(mol K)
Rotational constants (GHz): 1.943, 0.831, 0.709

21
C=C(C)/C(CC(F)F)=N\C
F 1.095 2.184 1.270
H -1.819 1.096 1.011
C 2.044 1.412 0.665
H -0.761 0.404 2.217
C 1.589 -0.022 0.629
H -2.234 -2.304 0.511
H -1.552 -0.075 -1.956
H -0.890 -2.495 -0.749
C -0.576 0.065 -2.424
H 1.389 -0.346 1.650
H -2.330 -0.352 1.896
H -0.581 0.977 -3.017
C -1.356 -1.900 0.025
H 2.236 1.825 -0.322
N 0.530 0.143 -1.488
C -1.481 0.151 1.439
H 2.405 -0.623 0.230
C -0.863 -0.710 0.376
H -0.396 -0.764 -3.109
C 0.377 -0.188 -0.268
F 3.173 1.523 1.414

C=C(C)/C(CC1CC1)=N/C, C9H15N

Harmonic vibrations (cm^-1): 36, 74, 77, 96, 147, 196, 220, 238, 300, 329, 407, 430, 466, 496, 553, 627, 722, 768, 783, 816, 853, 895, 923, 943, 967, 994, 1019, 1041, 1054, 1070, 1076, 1110, 1129, 1144, 1147, 1198, 1203, 1228, 1262, 1310, 1376, 1416, 1417, 1438, 1446, 1474, 1477, 1487, 1494, 1502, 1516, 1530, 1671, 1684, 3022, 3050, 3065, 3090, 3106, 3111, 3122, 3134, 3143, 3149, 3157, 3168, 3229, 3242, 3244
Zero-point energy: 6.032 eV
Entropy at 298.15 K (vibrations below 60 cm^-1 counted as 60): 438.5 J/(mol K)
Rotational constants (GHz): 1.846, 0.944, 0.694

25
C=C(C)/C(CC1CC1)=N/C
H -0.526 1.811 -0.452
H -1.476 -1.167 2.993
H -1.440 -0.175 -3.373
H -0.360 0.146 2.582
H 0.174 -1.539 2.535
C 1.390 0.882 -0.187
H -0.133 1.418 1.200
H -1.426 -2.755 -1.103
C -2.051 -1.929 -1.438
H 2.018 2.688 0.931
C -0.836 -0.247 0.033
H 1.570 0.471 -1.171
C -0.664 -0.872 2.331
H -2.354 -2.100 -2.469
H 3.186 -0.167 0.604
C -1.313 -0.629 -1.322
C -1.088 0.136 -2.399
C -0.068 1.049 0.178
C 2.379 0.496 0.875
H -2.931 -1.930 -0.797
H 2.007 0.372 1.881
H 3.201 2.164 -0.349
C 2.388 1.889 0.304
N -1.093 -1.084 0.966
H -0.552 1.072 -2.351

C=C(C)/C(C[S@](C)=O)=N\C, C7H13NOS

Harmonic vibrations (cm^-1): 30, 58, 108, 139, 158, 174, 200, 220, 234, 245, 278, 326, 345, 394, 424, 496, 578, 636, 690, 717, 725, 784, 860, 923, 948, 958, 976, 1030, 1049, 1079, 1100, 1115, 1126, 1189, 1197, 1261, 1338, 1342, 1411, 1436, 1443, 1445, 1452, 1463, 1482, 1493, 1507, 1521, 1671, 1699, 3024, 3040, 3049, 3068, 3098, 3113, 3119, 3133, 3137, 3140, 3154, 3165, 3230
Zero-point energy: 5.204 eV
Entropy at 298.15 K (vibrations below 60 cm^-1 counted as 60): 455.4 J/(mol K)
Rotational constants (GHz): 1.573, 0.868, 0.727

23
C=C(C)/C(C[S@](C)=O)=N\C
H -3.313 -0.187 0.520
O 2.300 -0.619 -1.094
C -2.287 -0.530 0.636
N -1.464 0.177 -0.331
H 1.133 2.082 -0.540
C 0.758 -1.059 1.682
C 0.348 0.344 1.342
H 1.199 -1.092 2.676
C 0.358 -0.633 -2.871
C 0.482 1.349 -1.014
H -0.293 -1.119 -2.149
H -0.215 0.030 -3.517
H 1.009 1.246 3.127
H -0.187 1.839 -1.720
C 0.553 1.382 2.156
H 0.902 -1.364 -3.464
H 1.484 -1.411 0.950
S 1.609 0.321 -2.012
H -2.274 -1.596 0.406
H -0.095 -1.738 1.658
C -0.301 0.574 0.011
H -1.976 -0.385 1.672
H 0.270 2.388 1.874

C=C(C)/C(CSC)=N/C, C7H13NS

Harmonic vibrations (cm^-1): 46, 58, 80, 127, 138, 184, 189, 203, 227, 268, 378, 410, 421, 498, 555, 605, 704, 741, 775, 820, 903, 923, 953, 981, 991, 1020, 1037, 1069, 1096, 1122, 1153, 1212, 1260, 1358, 1380, 1419, 1431, 1448, 1475, 1478, 1486, 1490, 1496, 1511, 1526, 1662, 1682, 3011, 3040, 3050, 3063, 3078, 3114, 3120, 3126, 3132, 3136, 3146, 3157, 3245
Zero-point energy: 5.108 eV
Entropy at 298.15 K (vibrations below 60 cm^-1 counted as 60): 444.6 J/(mol K)
Rotational constants (GHz): 1.941, 0.927, 0.682

22
C=C(C)/C(CSC)=N/C
N 0.539 1.695 -0.011
H -0.956 -1.087 0.910
H -2.762 -2.420 -0.543
H -1.731 0.379 0.302
H -2.932 -2.183 -2.289
H 2.643 1.345 1.720
S -1.028 -1.038 -1.492
C 1.626 -1.593 0.899
C -2.699 -1.692 -1.348
H 3.662 -0.056 1.331
H 3.139 1.079 0.070
H -1.135 1.884 -1.308
C 2.842 0.568 0.984
C 0.409 0.455 0.277
H 0.765 -2.208 0.685
C -0.894 -0.302 0.159
H -3.415 -0.890 -1.179
C 1.618 -0.262 0.743
C -0.614 2.423 -0.514
H 2.526 -2.102 1.216
H -0.278 3.380 -0.904
H -1.323 2.623 0.293